**Calculated geometry (gas phase, Å, at the energy minimum)**

32
C15H16O
H -0.981 -4.307 3.047
H -0.863 1.527 -0.829
C 0.901 0.298 0.967
H 1.718 0.685 1.582
C 1.420 0.075 -0.426
H -2.628 -1.434 -2.145
C -1.479 -2.356 2.302
C -0.179 1.589 -1.680
H 1.422 0.359 -2.496
C -0.989 -1.165 1.773
C 0.764 -3.207 2.444
H -1.385 -0.659 -1.017
H 0.123 1.059 0.978
C -0.604 -3.381 2.636
H 1.452 -3.998 2.707
C 0.969 3.510 -0.606
H -1.676 -0.369 1.515
C 0.321 3.028 -1.821
H 2.314 -1.887 1.778
C 1.487 3.899 0.411
H -2.542 -2.479 2.452
H -0.531 3.665 -2.062
C 0.951 0.613 -1.553
C 0.377 -0.981 1.573
C -1.732 0.271 -2.903
H -2.261 0.233 -3.844
H 1.015 3.078 -2.661
C -1.919 -0.645 -1.953
O -0.914 1.354 -2.879
H 2.255 -0.612 -0.507
H 1.947 4.253 1.299
C 1.248 -2.016 1.919

Structure: C#CC[C@H](/C=C\Cc1ccccc1)OC=C

25
C10H10ClNO3
C 1.966 0.271 -2.196
N -0.765 -0.255 0.258
O -2.685 0.370 1.289
C -2.054 0.180 0.272
H 0.193 -2.118 -3.824
C 0.456 -1.414 -3.049
C 0.022 -0.368 -0.923
O 0.176 1.998 1.599
O -2.560 0.366 -0.962
H 2.854 0.872 -2.319
C -0.150 -0.367 1.562
C 0.159 0.941 3.740
C 0.071 0.981 2.242
Cl 2.595 -0.817 -4.584
H -0.766 -0.994 2.206
C 1.602 -0.639 -3.177
C -0.328 -1.282 -1.912
H -3.454 0.693 -0.818
H 0.820 -0.852 1.445
C 1.166 0.413 -1.068
H 0.825 0.143 4.067
H -1.216 -1.885 -1.791
H 1.407 1.145 -0.311
H -0.835 0.719 4.133
H 0.498 1.898 4.122

Structure: CC(=O)CN(C(=O)O)c1ccc(Cl)cc1

15
C5H7NO2
C 0.416 0.231 -0.350
C 1.691 -0.784 -1.804
H -1.674 0.554 2.347
H -2.141 -0.676 -0.132
C -0.300 0.936 0.744
H -0.799 -0.879 1.799
O -0.347 -0.318 -1.319
C 1.723 -0.032 -0.601
C -1.302 0.035 1.466
H 0.444 1.298 1.453
H 2.510 -1.199 -2.366
H 2.575 0.265 -0.019
N 0.475 -0.968 -2.244
O -2.437 -0.261 0.683
H -0.834 1.799 0.344

Structure: OCCc1ccno1

48
C14H26BrN3O2SSi
C -2.727 -0.108 -1.385
C 2.730 0.112 1.481
S 3.201 1.385 2.680
H -2.071 -0.936 -6.153
C -0.621 -1.276 -2.022
H 2.573 -1.911 1.382
H 2.510 -1.117 -0.725
C -2.090 -1.647 -5.332
N -3.542 -1.173 -0.789
H 3.369 0.181 0.601
Br 1.718 -2.615 -3.017
H -0.025 0.424 3.230
H 5.620 -0.071 1.433
O 1.408 0.525 1.128
H -3.130 -1.872 -5.072
C -1.387 -1.932 -3.131
C 0.734 -1.501 -1.842
C -3.118 1.761 1.178
H -0.908 -2.874 -3.411
N 2.839 -1.192 2.041
C 0.782 -0.086 0.077
H -2.404 -2.159 -2.802
C -0.415 3.017 1.241
C -1.072 0.525 2.955
H 2.262 -1.270 2.869
H 0.655 2.926 1.414
Si -1.286 1.367 1.297
H -1.573 1.109 3.730
C -1.263 -0.383 -1.136
H -3.372 2.288 2.101
H -2.909 -0.101 -2.459
H 4.749 -0.215 3.577
O -1.410 -1.057 -4.248
H -3.347 -1.242 0.201
H 5.198 1.466 3.885
H -4.526 -0.954 -0.882
H -1.601 -2.575 -5.646
H -2.971 0.886 -1.018
H -0.833 3.677 2.004
C -0.590 0.215 -0.058
H -3.357 2.429 0.351
H -3.764 0.886 1.116
C 4.866 0.763 3.123
H -1.525 -0.468 2.948
C 1.453 -0.919 -0.805
N 5.844 0.678 2.072
H 5.895 1.540 1.546
H -0.567 3.497 0.272

Structure: COCc1c(Br)cc(O[C@H](N)SCN)c([Si](C)(C)C)c1CN